## Enthalpies of isomers of C10H13BrF3NO3 (computed, gas phase, 298.15 K, ±1.2 kJ/mol)

isomer: enthalpy above the lowest of these (kJ/mol)
O=C(O)[C@@H]1N[C@]2(F)C[C@@H](Br)O[C@@H](F)[C@H]2CC[C@@H]1F: 23.3
O=C(O)[C@@H]1N[C@]2(F)C[C@@H](Br)O[C@@H](F)[C@@H]2CC[C@@H]1F: 0.0
O=C(O)[C@@H]1N[C@]2(F)C[C@@H](Br)O[C@@H](F)[C@@H]2CC[C@H]1F: 7.0
O=C(O)[C@@H]1N[C@@]2(F)C[C@H](Br)O[C@H](F)[C@H]2CC[C@H]1F: 17.3